Isomers (computed, isolated molecules, 298.15 K)

C7H7NO4 (±0.9 kJ/mol)

{"isomer": "N#C[C@@H]1C(=O)OC[C@H]1CC(=O)O", "enthalpy_above_the_lowest_of_these_kj_per_mol": 1.7}
{"isomer": "N#C[C@@H]1C(=O)OC[C@@H]1CC(=O)O", "enthalpy_above_the_lowest_of_these_kj_per_mol": 0.0}

C8H10BrN (±1.9 kJ/mol)

{"isomer": "C#CC[C@@H](C=C)N/C=C\\Br", "enthalpy_above_the_lowest_of_these_kj_per_mol": 293.7}
{"isomer": "CC#C[C@@H](Br)CCCC#N", "enthalpy_above_the_lowest_of_these_kj_per_mol": 168.3}
{"isomer": "CN(C)c1cccc(Br)c1", "enthalpy_above_the_lowest_of_these_kj_per_mol": 43.1}
{"isomer": "CC(C)c1cccnc1Br", "enthalpy_above_the_lowest_of_these_kj_per_mol": 1.3}
{"isomer": "CC(C)c1ncccc1Br", "enthalpy_above_the_lowest_of_these_kj_per_mol": 0.0}

C12H16N2O (±1 kJ/mol)

{"isomer": "Cc1ccc(CN(C)/C=C\\C(N)=O)cc1", "enthalpy_above_the_lowest_of_these_kj_per_mol": 19.7}
{"isomer": "Cc1ccc(CN(C)/C=C/C(N)=O)cc1", "enthalpy_above_the_lowest_of_these_kj_per_mol": 0.0}

C11H13FO2S (±1 kJ/mol)

{"isomer": "C[S@@](=O)[C@@H](CC=O)Cc1ccc(F)cc1", "enthalpy_above_the_lowest_of_these_kj_per_mol": 1.8}
{"isomer": "C[S@@](=O)[C@H](CC=O)Cc1ccc(F)cc1", "enthalpy_above_the_lowest_of_these_kj_per_mol": 0.0}